**Isomers, calculated (gas phase, 298.15 K)**

**C6H7F3N4O (±0.03 eV)**

| isomer | enthalpy above the lowest of these (eV) |
| --- | --- |
| CNc1c(N)nc(O)nc1C(F)(F)F | 0.000 |
| N#C[C@H]([C@@H]1CN1)N(C(N)=O)C(F)(F)F | 1.429 |
| COc1c(NCF)nnnc1C(F)F | 3.255 |

**C16H25N3O (±0.04 eV)**

| isomer | enthalpy above the lowest of these (eV) |
| --- | --- |
| c1nc(NC[C@H]2C[C@H]3[C@@H](CC[C@H]4CCC[C@@H]43)CO2)c[nH]1 | 0.000 |
| NCc1ccccc1/N=C/N1CCCCCC[C@H]1CO | 0.475 |
| O=C(c1cnn(CCCC2CCCC2)c1)[C@H]1CCNC1 | 0.635 |
| CN(c1ccc(O)cc1)[C@H]1CNC[C@H]2CCCCN[C@@H]21 | 0.701 |
| C#CNC(=O)[C@H]1C[C@H]2NCC[C@]23CCC[C@@H](CN)[C@@H]3C1 | 1.307 |
| N[C@H]1C[C@H](Cc2ccccc2)[C@H]2CCCCN[C@]12NO | 1.410 |
| CC(C)(C)[C@H]1[C@H]2NCNC[C@H]2N1COc1ccccc1 | 1.458 |
| CC[C@H]1[C@H](O)[C@@H]1/N=N/[C@H]1CCCC[C@H]1C#CN1CCC1 | 4.835 |

**C14H10F3NO4S (±0.014 eV)**

| isomer | enthalpy above the lowest of these (eV) |
| --- | --- |
| CO/C(=C/c1cccc(S)c1[N+](=O)[O-])c1occc1C(F)(F)F | 0.000 |
| CO/C(=C\c1cccc(S)c1[N+](=O)[O-])c1occc1C(F)(F)F | 0.038 |

**C7H12Si (±0.008 eV)**

| isomer | enthalpy above the lowest of these (eV) |
| --- | --- |
| C=C(C)/C=C/C=C/[SiH3] | 0.000 |
| C=C(C)/C=C/C=C\[SiH3] | 0.063 |
| C=C(C)/C=C\C=C\[SiH3] | 0.189 |
| C=C(C)/C=C\C=C/[SiH3] | 0.270 |

**C7H15ClN2O3S (±0.01 eV)**

| isomer | enthalpy above the lowest of these (eV) |
| --- | --- |
| O=S(=O)(NCCO)[C@H]1CC[C@H](Cl)NC1 | 0.000 |
| O=S(=O)(NCCO)[C@H]1CC[C@@H](Cl)NC1 | 0.041 |

**C12H19N7O2Si (±0.04 eV)**

| isomer | enthalpy above the lowest of these (eV) |
| --- | --- |
| CCOc1cnc(C(=O)N(Cn2cncn2)[Si](C)(C)C)nn1 | 0.000 |
| C[Si](C)(C#Cc1[nH]nnc1[N+](=O)[O-])C/N=N/[C@H]1CCCNC1 | 5.715 |